## Acidities, computed (gas phase, 298.15 K, ±0.5 kcal/mol)

### CS(=O)(=O)C1CC(CN)OC1=O

| ion formed | atom | deprotonation enthalpy (kcal/mol) |
| --- | --- | --- |
| CS(=O)(=O)[C-]1CC(CN)OC1=O | C | 340.8 |
| [CH2-]S(=O)(=O)C1CC(CN)OC1=O | C | 358.5 |
| CS(=O)(=O)C1CC(C[NH-])OC1=O | N | 378.4 |

### CS(=O)(=O)C1CC(CO)OC1=O

| ion formed | atom | deprotonation enthalpy (kcal/mol) |
| --- | --- | --- |
| CS(=O)(=O)[C-]1CC(CO)OC1=O | C | 337.8 |
| CS(=O)(=O)C1CC(C[O-])OC1=O | O | 352.8 |
| [CH2-]S(=O)(=O)C1CC(CO)OC1=O | C | 355.7 |